Geometry of c1nnc(NC[C@H]2CCO[C@H]3C[C@H]4CC[C@H]4[C@@H]3C2)[nH]1, C14H22N4O, calculated (isolated molecules, Å, at the energy minimum)

41
c1nnc(NC[C@H]2CCO[C@H]3C[C@H]4CC[C@H]4[C@@H]3C2)[nH]1
C -2.886 -1.686 1.789
N -2.230 -1.282 2.833
N -0.871 -1.437 2.556
C -0.781 -1.943 1.352
N 0.355 -2.289 0.663
C 1.631 -1.905 1.265
C 2.248 -0.576 0.809
C 2.924 -0.640 -0.569
C 2.117 -1.206 -1.734
O 0.753 -0.807 -1.801
C 0.507 0.565 -1.516
C -0.759 1.036 -2.235
C -1.293 2.172 -1.354
C -2.542 1.911 -0.469
C -1.731 2.332 0.781
C -0.440 2.200 -0.052
C 0.202 0.816 -0.037
C 1.354 0.666 0.947
N -2.023 -2.114 0.813
H -3.955 -1.690 1.679
H 0.288 -2.033 -0.315
H 1.471 -1.871 2.340
H 2.350 -2.702 1.064
H 3.068 -0.415 1.518
H 3.271 0.365 -0.818
H 3.822 -1.260 -0.500
H 2.085 -2.295 -1.674
H 2.617 -0.943 -2.671
H 1.366 1.166 -1.840
H -0.555 1.335 -3.262
H -1.460 0.199 -2.268
H -1.350 3.127 -1.872
H -2.811 0.854 -0.453
H -3.434 2.492 -0.694
H -1.810 1.702 1.666
H -1.931 3.365 1.061
H 0.307 2.989 0.052
H -0.587 0.105 0.217
H 2.006 1.538 0.831
H 0.951 0.703 1.962
H -2.245 -2.545 -0.065

Rotational constants (GHz): 0.458, 0.430, 0.288